Calculated geometry (isolated molecules, Å, at the energy minimum)

**c1ncc(OC[C@@H]2CCC[C@H]3CN[C@@H]32)o1, C11H16N2O2**

Rotational constants (GHz): 1.348, 0.291, 0.268

31
C11H16N2O2
C -1.036 1.596 2.533
H 2.518 -2.430 -2.150
C 1.958 -2.411 -1.209
H -1.823 0.119 -2.863
O -1.627 2.728 2.980
C 0.631 -1.641 -1.347
C 1.478 -0.418 -1.038
H 0.042 -1.887 -0.462
C -2.091 2.382 4.215
H -0.660 -0.295 0.840
H 0.163 1.459 -2.448
N -1.847 1.170 4.560
H 3.382 -1.062 -0.384
H 1.941 -0.092 -1.982
C 0.701 0.758 -0.492
H 1.945 -3.400 -0.758
C -0.358 1.035 -1.585
H 1.336 1.642 -0.390
H -0.804 -0.386 3.460
H 0.883 0.175 1.574
N 2.403 -1.307 -0.296
O -0.499 1.700 1.324
C -1.161 -0.194 -2.056
H -1.049 1.801 -1.231
H -0.934 -2.242 -2.749
C 0.107 0.482 0.870
H 0.270 -1.132 -3.405
H -1.810 -0.534 -1.244
C -1.155 0.628 3.474
C -0.298 -1.390 -2.507
H -2.605 3.148 4.764

**C=C(CO/C=C/C=O)c1ccc(OC)cc1, C13H14O3**

Rotational constants (GHz): 0.900, 0.250, 0.239

30
C13H14O3
C 0.223 1.883 -1.501
H 1.735 -0.782 -2.929
C 0.892 -0.185 1.603
H -0.039 1.359 2.767
C 1.884 -0.943 2.086
C 0.828 0.247 0.194
H -3.319 -3.161 1.457
H -0.825 2.673 -3.947
C 1.335 -0.156 -2.144
H 1.769 -1.528 -0.574
C 1.357 -0.560 -0.824
H -3.029 -0.905 1.422
H 0.366 2.696 -5.266
O 0.795 1.383 -3.812
C -0.177 0.302 2.546
C -1.512 -2.179 2.150
H -0.522 -2.321 2.555
C -2.036 -0.979 1.847
C 0.249 1.458 -0.174
H 0.757 3.455 -3.707
H -0.135 -0.255 3.484
H 1.879 -1.278 3.114
O -1.499 0.234 2.005
H -0.229 2.833 -1.741
C 0.237 2.626 -4.191
O -1.970 -4.498 2.125
C 0.772 1.074 -2.491
C -2.322 -3.360 1.894
H 2.726 -1.232 1.474
H -0.191 2.099 0.578